## Reaction energies (computed, gas phase, 298.15 K, ±0.02 eV)

| reaction | type | reaction enthalpy (eV) |
| --- | --- | --- |
| COCCCC(N)=O + ClCl (chlorine) = COC(Cl)CCC(N)=O + Cl (hydrogen chloride) | chlorination of a saturated carbon | -1.525 |
| COCCCC(N)=O + ClCl (chlorine) = COCCC(Cl)C(N)=O + Cl (hydrogen chloride) | chlorination of a saturated carbon | -1.265 |
| COCCCC(N)=O + C (methane) = CCCC(N)=O + COC (dimethyl ether) | exchange of groups with methane | 0.289 |
| COCCCC(N)=O + C (methane) = CCCCOC + NC=O (formamide) | exchange of groups with methane | 0.427 |
| COCCCC=O + [H][H] (hydrogen) = COCCCCO | hydrogenation of the C=O bond | -0.762 |
| COCCCC=O + NO (hydroxylamine) = COCCCC=NO + O (water) | oxime formation | -0.508 |
| COCCCC=O + C (methane) = CCCC=O + COC (dimethyl ether) | exchange of groups with methane | 0.276 |
| COCCCC=O + ClCl (chlorine) = O=CCCCOCCl + Cl (hydrogen chloride) | chlorination of a saturated carbon | -1.338 |
| COCCCCCl + C (methane) = CCCCl + CCOC | exchange of groups with methane | 0.127 |
| COCCCCCl + ClCl (chlorine) = COCC(Cl)CCCl + Cl (hydrogen chloride) | chlorination of a saturated carbon | -1.332 |
| COCCCCCl = C=CCCOC + Cl (hydrogen chloride) | loss of hydrogen chloride | 0.671 |
| COCCCCCl + C (methane) = CCCOC + CCCl (chloroethane) | exchange of groups with methane | 0.139 |